# Calculated conformers (gas phase, atoms numbered as in the SMILES, hydrogens last, from a machine-learned potential, ±0.004 eV)

## O=S(=O)(N[C@@H](O)[C@@H]1CN1)[C@H]1CCOC1

conformer: shape | energy above the lowest (eV)
1: O1-S2-N4-C5 50°; S2-N4-C5-O6 79°; N4-C5-O6-H17 153°; N4-C5-C7-C8 -80°; O1-S2-C10-C11 69°; hydrogen bond O6-H···N9 2.04 Å | 0.000
2: O1-S2-N4-C5 -149°; S2-N4-C5-O6 68°; N4-C5-O6-H17 -62°; N4-C5-C7-C8 -88°; O1-S2-C10-C11 -50°; hydrogen bond O6-H···O3 2.08 Å | 0.038
3: O1-S2-N4-C5 45°; S2-N4-C5-O6 77°; N4-C5-O6-H17 72°; N4-C5-C7-C8 27°; O1-S2-C10-C11 68° | 0.041
4: O1-S2-N4-C5 -9°; S2-N4-C5-O6 67°; N4-C5-O6-H17 -65°; N4-C5-C7-C8 -86°; O1-S2-C10-C11 -62°; hydrogen bond O6-H···O1 2.14 Å | 0.068
5: O1-S2-N4-C5 147°; S2-N4-C5-O6 112°; N4-C5-O6-H17 61°; N4-C5-C7-C8 39°; O1-S2-C10-C11 176° | 0.069

## O=S(=O)(N[C@@H](O)[C@H]1CN1)[C@@H]1CCOC1

1: O1-S2-N4-C5 -30°; S2-N4-C5-O6 78°; N4-C5-O6-H17 -62°; N4-C5-C7-C8 -49°; O1-S2-C10-C11 165°; hydrogen bond N4-H···N9 2.10 Å; hydrogen bond O6-H···O1 2.19 Å | 0.000
2: O1-S2-N4-C5 -17°; S2-N4-C5-O6 67°; N4-C5-O6-H17 -60°; N4-C5-C7-C8 -155°; O1-S2-C10-C11 -65°; hydrogen bond O6-H···O1 2.05 Å | 0.007
3: O1-S2-N4-C5 -8°; S2-N4-C5-O6 65°; N4-C5-O6-H17 -63°; N4-C5-C7-C8 -153°; O1-S2-C10-C11 51°; hydrogen bond O6-H···O1 2.12 Å | 0.017
4: O1-S2-N4-C5 144°; S2-N4-C5-O6 151°; N4-C5-O6-H17 86°; N4-C5-C7-C8 -157°; O1-S2-C10-C11 -71°; hydrogen bond O6-H···N9 2.09 Å | 0.083

## O=S(=O)(N[C@@H](O)[C@H]1CN1)[C@H]1CCOC1

1: O1-S2-N4-C5 -15°; S2-N4-C5-O6 66°; N4-C5-O6-H17 -61°; N4-C5-C7-C8 -153°; O1-S2-C10-C11 -176°; hydrogen bond O6-H···O1 2.06 Å | 0.000
2: O1-S2-N4-C5 163°; S2-N4-C5-O6 118°; N4-C5-O6-H17 -62°; N4-C5-C7-C8 79°; O1-S2-C10-C11 58°; hydrogen bond O6-H···O13 1.90 Å | 0.011
3: O1-S2-N4-C5 118°; S2-N4-C5-O6 70°; N4-C5-O6-H17 -72°; N4-C5-C7-C8 -42°; O1-S2-C10-C11 -180°; hydrogen bond O6-H···O3 2.12 Å | 0.021
4: O1-S2-N4-C5 -39°; S2-N4-C5-O6 77°; N4-C5-O6-H17 -56°; N4-C5-C7-C8 -45°; O1-S2-C10-C11 -177°; hydrogen bond N4-H···N9 2.11 Å; hydrogen bond O6-H···O1 2.09 Å | 0.035
5: O1-S2-N4-C5 -16°; S2-N4-C5-O6 66°; N4-C5-O6-H17 -61°; N4-C5-C7-C8 -155°; O1-S2-C10-C11 -178°; hydrogen bond O6-H···O1 2.06 Å | 0.068

## O=S(=O)(N[C@@H](O)/C=N/O)c1nn[nH]n1

1: O1-S2-N4-C5 -30°; S2-N4-C5-O6 82°; N4-C5-O6-H17 -64°; N4-C5-C7-N8 8°; C7-N8-O9-H19 180° | 0.000
2: O1-S2-N4-C5 178°; S2-N4-C5-O6 143°; N4-C5-O6-H17 115°; N4-C5-C7-N8 -121°; C7-N8-O9-H19 180°; hydrogen bond O6-H···N8 2.03 Å | 0.119
3: O1-S2-N4-C5 21°; S2-N4-C5-O6 -64°; N4-C5-O6-H17 75°; N4-C5-C7-N8 -118°; C7-N8-O9-H19 -178°; hydrogen bond O6-H···O1 2.27 Å | 0.177
4: O1-S2-N4-C5 177°; S2-N4-C5-O6 -101°; N4-C5-O6-H17 71°; N4-C5-C7-N8 -118°; C7-N8-O9-H19 178°; hydrogen bond O6-H···N14 2.12 Å | 0.188
5: O1-S2-N4-C5 -176°; S2-N4-C5-O6 156°; N4-C5-O6-H17 178°; N4-C5-C7-N8 126°; C7-N8-O9-H19 -179° | 0.194

## O=S(=O)(N[C@@H](O)/C=N\O)c1nn[nH]n1

1: O1-S2-N4-C5 -42°; S2-N4-C5-O6 86°; N4-C5-O6-H17 -62°; N4-C5-C7-N8 68°; C7-N8-O9-H19 -179°; hydrogen bond O6-H···O1 2.26 Å | 0.000
2: O1-S2-N4-C5 -35°; S2-N4-C5-O6 118°; N4-C5-O6-H17 69°; N4-C5-C7-N8 -64°; C7-N8-O9-H19 -179°; hydrogen bond N4-H···O9 2.28 Å; hydrogen bond O6-H···O9 2.12 Å | 0.061
3: O1-S2-N4-C5 43°; S2-N4-C5-O6 151°; N4-C5-O6-H17 173°; N4-C5-C7-N8 -175°; C7-N8-O9-H19 -179°; hydrogen bond O6-H···O9 2.02 Å | 0.184
4: O1-S2-N4-C5 -168°; S2-N4-C5-O6 -154°; N4-C5-O6-H17 56°; N4-C5-C7-N8 117°; C7-N8-O9-H19 173° | 0.209

## O=S(=O)(N[C@@H](O)c1ccccc1)c1ccncn1

1: O1-S2-N4-C5 35°; S2-N4-C5-O6 91°; N4-C5-O6-H21 -59°; N4-C5-C7-C8 -126°; O1-S2-C13-C14 109°; hydrogen bond O6-H···N18 1.96 Å | 0.000
2: O1-S2-N4-C5 -15°; S2-N4-C5-O6 72°; N4-C5-O6-H21 -66°; N4-C5-C7-C8 61°; O1-S2-C13-C14 -117°; hydrogen bond O6-H···O1 2.23 Å | 0.084
3: O1-S2-N4-C5 155°; S2-N4-C5-O6 -65°; N4-C5-O6-H21 55°; N4-C5-C7-C8 57°; O1-S2-C13-C14 -127°; hydrogen bond O6-H···O3 2.07 Å | 0.100